Acidities, calculated (isolated molecules, 298.15 K, ±0.6 kcal/mol)

**CC(=O)Nc1ccccc1S(N)(=O)=O**

| ion formed | atom | deprotonation enthalpy (kcal/mol) |
| --- | --- | --- |
| CC(=O)Nc1ccccc1S([NH-])(=O)=O | N | 329.9 |
| CC(=O)[N-]c1ccccc1S(N)(=O)=O | N | 335.9 |
| [CH2-]C(=O)Nc1ccccc1S(N)(=O)=O | C | 357.3 |

**CSc1cccc(C(=O)CN(C)C)c1**

| ion formed | atom | deprotonation enthalpy (kcal/mol) |
| --- | --- | --- |
| CSc1cccc(C(=O)[CH-]N(C)C)c1 | C | 356.5 |